Calculated reaction thermochemistry (isolated molecules, 298.15 K, machine-learned potential, ±0.6 kcal/mol)

| reaction | type | heat of reaction (kcal/mol) | Gibbs energy of reaction (kcal/mol) | log10 K |
| --- | --- | --- | --- | --- |
| C=CN(C)CC(F)F + O = CC(O)N(C)CC(F)F | addition of water to the C=C bond | -11.2 | 0.4 | -0.3 |
| C=CN(C)CC(F)F + ClCl = C=CN(C)C(Cl)C(F)F + Cl | chlorination of a saturated carbon | -29.5 | -29.0 | 21.2 |
| C=CN(C)CC(F)F + Cl = CC(Cl)N(C)CC(F)F | addition of hydrogen chloride to the C=C bond | -16.0 | -5.4 | 4.0 |
| C=CN(C)CC(F)F + O = CN(CCO)CC(F)F | addition of water to the C=C bond | -3.8 | 7.5 | -5.5 |
| C=CN(C)CC(F)F + ClCl = C=CN(C)CC(F)(F)Cl + Cl | chlorination of a saturated carbon | -30.2 | -29.2 | 21.4 |
| C=CN(C)CC(F)F + C=CC=C = CN(CC(F)F)C1CC=CCC1 | Diels-Alder reaction with 1,3-butadiene | -33.0 | -18.1 | 13.3 |
| C=CN(C)CC(F)F + C = C=CN(C)CC + FCF | exchange of groups with methane | 7.8 | 6.2 | -4.5 |
| C=CN(C)CC(F)F + Br = CC(Br)N(C)CC(F)F | addition of hydrogen bromide to the C=C bond | -19.0 | -8.4 | 6.2 |
| C=CN(C)CC1CO1 + [H][H] = CCN(C)CC1CO1 | hydrogenation of the C=C bond | -24.7 | -16.1 | 11.8 |
| C=CN(C)CC1CO1 + Cl = CN(CCCl)CC1CO1 | addition of hydrogen chloride to the C=C bond | -8.4 | 1.7 | -1.3 |
| C=CN(C)CC1CO1 + Cl = CC(Cl)N(C)CC1CO1 | addition of hydrogen chloride to the C=C bond | -16.8 | -6.1 | 4.5 |
| C=CN(C)CC1CO1 + Br = CC(Br)N(C)CC1CO1 | addition of hydrogen bromide to the C=C bond | -20.1 | -9.5 | 6.9 |
| C=CN(C)CC1CO1 + O = CN(CCO)CC1CO1 | addition of water to the C=C bond | -5.0 | 6.4 | -4.7 |
| C=CN(C)CC1CO1 + O = CC(O)N(C)CC1CO1 | addition of water to the C=C bond | -12.0 | -0.3 | 0.2 |
| C=CN(C)CC1CO1 + ClCl = C=CN(C)C(Cl)C1CO1 + Cl | chlorination of a saturated carbon | -31.8 | -30.8 | 22.6 |
| C=CN(C)CC1CO1 + Br = CN(CCBr)CC1CO1 | addition of hydrogen bromide to the C=C bond | -10.9 | -0.5 | 0.4 |
| C=CN(C)CCC + O = CCCN(C)CCO | addition of water to the C=C bond | -4.5 | 7.0 | -5.1 |
| C=CN(C)CCC + Br = CCCN(C)CCBr | addition of hydrogen bromide to the C=C bond | -10.2 | -0.1 | 0.1 |
| C=CN(C)CCC + ClCl = C=CN(C)C(Cl)CC + Cl | chlorination of a saturated carbon | -34.9 | -34.1 | 25.0 |
| C=CN(C)CCC + ClCl = C=CN(CCl)CCC + Cl | chlorination of a saturated carbon | -32.5 | -31.9 | 23.4 |
| C=CN(C)CCC + C = C=CN(C)C + CCC | exchange of groups with methane | 4.2 | 2.8 | -2.0 |
| C=CN(C)CCC + O = CCCN(C)C(C)O | addition of water to the C=C bond | -10.4 | 1.2 | -0.9 |
| C=CN(C)CCC + BrBr = CCCN(C)C(Br)CBr | addition of bromine to the C=C bond | -29.8 | -18.5 | 13.5 |
| C=CN(C)CCC + Cl = CCCN(C)CCCl | addition of hydrogen chloride to the C=C bond | -8.0 | 2.3 | -1.7 |
| C=CN(C)CCC(C)=O + Br = CC(=O)CCN(C)C(C)Br | addition of hydrogen bromide to the C=C bond | -20.1 | -9.2 | 6.8 |
| C=CN(C)CCC(C)=O + [H][H] = CCN(C)CCC(C)=O | hydrogenation of the C=C bond | -24.3 | -15.4 | 11.3 |
| C=CN(C)CCC(C)=O + C=CC=C = CC(=O)CCN(C)C1CC=CCC1 | Diels-Alder reaction with 1,3-butadiene | -32.3 | -17.8 | 13.1 |
| C=CN(C)CCC(C)=O + NO = C=CN(C)CCC(C)=NO + O | oxime formation | -10.5 | -8.5 | 6.2 |
| C=CN(C)CCC(C)=O + O = C=CN(C)CCC(C)(O)O | hydration of the carbonyl group | -7.9 | 4.9 | -3.6 |
| C=CN(C)CCC(C)=O + Cl = CC(=O)CCN(C)CCCl | addition of hydrogen chloride to the C=C bond | -8.7 | 2.5 | -1.8 |
| C=CN(C)CCC(C)=O + ClCl = C=CN(C)CCC(=O)CCl + Cl | chlorination of a saturated carbon | -25.2 | -24.2 | 17.7 |
| C=CN(C)CCC(C)=O + Br = CC(=O)CCN(C)CCBr | addition of hydrogen bromide to the C=C bond | -9.9 | 0.1 | -0.1 |
| C=CN(C)CCCl + O = CC(O)N(C)CCCl | addition of water to the C=C bond | -10.5 | 0.9 | -0.6 |
| C=CN(C)CCCl + ClCl = C=CN(C)C(Cl)CCl + Cl | chlorination of a saturated carbon | -33.0 | -32.3 | 23.7 |
| C=CN(C)CCCl = C=CN(C)C=C + Cl | loss of hydrogen chloride | 8.6 | -1.8 | 1.3 |
| C=CN(C)CCCl + O = C=CN(C)CCO + Cl | exchange of chlorine for hydroxyl | 4.8 | 5.7 | -4.2 |
| C=CN(C)CCCl + BrBr = CN(CCCl)C(Br)CBr | addition of bromine to the C=C bond | -28.4 | -17.1 | 12.5 |
| C=CN(C)CCCl + C = C=CN(C)C + CCCl | exchange of groups with methane | 3.6 | 1.8 | -1.3 |
| C=CN(C)CCCl + [H][H] = CCN(C)CCCl | hydrogenation of the C=C bond | -23.9 | -15.5 | 11.4 |
| C=CN(C)CCCl + Br = CN(CCCl)CCBr | addition of hydrogen bromide to the C=C bond | -10.0 | 0.4 | -0.3 |
| C=CN(C)CCF + C=CC=C = CN(CCF)C1CC=CCC1 | Diels-Alder reaction with 1,3-butadiene | -32.6 | -17.6 | 12.9 |
| C=CN(C)CCF + Br = CC(Br)N(C)CCF | addition of hydrogen bromide to the C=C bond | -19.1 | -8.6 | 6.3 |
| C=CN(C)CCF + Br = CN(CCF)CCBr | addition of hydrogen bromide to the C=C bond | -9.4 | 1.0 | -0.7 |
| C=CN(C)CCF + C = C=CN(C)C + CCF | exchange of groups with methane | 3.0 | 1.0 | -0.7 |
| C=CN(C)CCF + C = C=CN(C)CC + CF | exchange of groups with methane | 5.2 | 4.1 | -3.0 |
| C=CN(C)CCF + O = CN(CCO)CCF | addition of water to the C=C bond | -3.9 | 7.4 | -5.4 |
| C=CN(C)CCF + ClCl = C=CN(C)CC(F)Cl + Cl | chlorination of a saturated carbon | -31.6 | -31.0 | 22.7 |
| C=CN(C)CCF + [H][H] = CCN(C)CCF | hydrogenation of the C=C bond | -23.9 | -15.5 | 11.4 |
| C=CN(C)CCO + Cl = CC(Cl)N(C)CCO | addition of hydrogen chloride to the C=C bond | -16.8 | -6.1 | 4.5 |
| C=CN(C)CCO + C = C=CN(C)C + CCO | exchange of groups with methane | 5.2 | 2.9 | -2.1 |
| C=CN(C)CCO + Br = CC(Br)N(C)CCO | addition of hydrogen bromide to the C=C bond | -19.8 | -9.2 | 6.7 |
| C=CN(C)CCO + O = CC(O)N(C)CCO | addition of water to the C=C bond | -11.2 | 0.3 | -0.2 |
| C=CN(C)CCO + ClCl = C=CN(C)CC(O)Cl + Cl | chlorination of a saturated carbon | -33.3 | -32.5 | 23.8 |
| C=CN(C)CCO + ClCl = C=CN(C)C(Cl)CO + Cl | chlorination of a saturated carbon | -33.8 | -33.2 | 24.3 |
| C=CN(C)CCO = C=CN(C)CC=O + [H][H] | loss of hydrogen from the alcohol | 19.4 | 10.5 | -7.7 |
| C=CN(C)CCO + C=CC=C = CN(CCO)C1CC=CCC1 | Diels-Alder reaction with 1,3-butadiene | -33.9 | -19.0 | 14.0 |
| C=CN(C)CCOC + C = C=CN(C)C + CCOC | exchange of groups with methane | 3.7 | 1.6 | -1.2 |
| C=CN(C)CCOC + Cl = COCCN(C)CCCl | addition of hydrogen chloride to the C=C bond | -7.2 | 3.5 | -2.5 |
| C=CN(C)CCOC + Cl = COCCN(C)C(C)Cl | addition of hydrogen chloride to the C=C bond | -15.6 | -5.4 | 3.9 |
| C=CN(C)CCOC + C = C=CN(C)CC + COC | exchange of groups with methane | 5.4 | 3.8 | -2.8 |
| C=CN(C)CCOC + C=CC=C = COCCN(C)C1CC=CCC1 | Diels-Alder reaction with 1,3-butadiene | -31.9 | -17.5 | 12.8 |
| C=CN(C)CCOC + [H][H] = CCN(C)CCOC | hydrogenation of the C=C bond | -23.2 | -14.9 | 10.9 |
| C=CN(C)CCOC + O = COCCN(C)C(C)O | addition of water to the C=C bond | -11.4 | 0.3 | -0.2 |
| C=CN(C)CCOC + O = COCCN(C)CCO | addition of water to the C=C bond | -3.6 | 7.4 | -5.4 |